Calculated geometry (gas phase, Å, at the energy minimum):

42
C14H21F3N2O2
H -1.4236 -2.9654 1.5731
C 1.3514 1.9429 -2.0317
H 3.4784 3.0308 -3.2512
N 3.5283 1.0661 -2.5237
H 0.9507 2.3969 -2.9429
H -3.4621 0.3441 2.1814
C -1.7018 -2.1670 0.8721
H -3.6357 -3.0397 0.4350
C -1.1096 -0.8701 1.4173
C -1.6242 -0.5713 2.8119
F 1.7519 4.7562 -2.4196
H 0.7527 -1.7883 1.9832
C 1.9932 -0.3889 -1.2944
N 2.4067 2.7668 -1.4417
H -1.2950 -1.3638 3.4922
H -3.5091 -1.3171 0.1014
H -1.4276 -0.0587 0.7481
C -3.2156 -2.1025 0.8057
C 2.0786 4.1128 -1.2730
H -4.8543 -1.6873 2.1583
H 4.4965 2.7945 -1.8093
H 1.2654 -2.5199 -0.1965
C 0.3824 -1.0998 1.2195
O 2.9079 -0.7908 -0.6201
C -3.7685 -1.7845 2.1966
C 0.4678 -1.7836 -0.1533
F 3.1066 4.7810 -0.7525
F 1.0281 4.2448 -0.4631
C -0.9287 -2.3680 -0.4304
H 1.7339 0.2277 -3.3021
O 0.7298 -0.8057 -1.1943
H -1.3918 -1.7861 -1.2293
H 0.9972 -0.2023 1.2619
H -3.5420 -0.3466 3.7909
C 3.5753 2.4967 -2.3002
C -3.1532 -0.5143 2.7856
C 2.1290 0.6604 -2.3827
H -0.8862 -3.4060 -0.7555
H -3.5512 -2.6262 2.8612
H 4.0428 0.5934 -1.7889
H -1.2154 0.3672 3.1910
H 0.5409 1.7713 -1.3301

Structure: O=C(OC1C[C@@H]2CCCC[C@H]2C1)[C@H]1CN(C(F)(F)F)CN1